Bonds broken and formed, computed (isolated molecules, 298.15 K, bond dissociation enthalpies in kcal/mol, ±0.5 kcal/mol):

C=CCC(C)S(C)(=O)=O + CCl (chloromethane) → CC (ethane) + C=CCC(Cl)S(C)(=O)=O
Broken: C-C in C=CCC(C)S(C)(=O)=O 90.4, C-Cl in CCl (chloromethane) 83.6
Formed: C-C in CC (ethane) 90.0, C-Cl in C=CCC(Cl)S(C)(=O)=O 81.7
ΔH = 174.0 - 171.7 = 2.3 kcal/mol